**Deprotonation enthalpies (computed, isolated molecules, 298.15 K, from a machine-learned potential, ±0.03 eV)**

**CC(Cc1ncncn1)(NN)c1noc(N)n1**

| ion formed | atom | deprotonation enthalpy (eV) |
| --- | --- | --- |
| CC(Cc1ncncn1)(NN)c1noc([NH-])n1 | N | 14.793 |
| CC(Cc1ncncn1)([N-]N)c1noc(N)n1 | N | 16.354 |

**CC(=O)NC1CCC(c2ccccc2)C1**

| ion formed | atom | deprotonation enthalpy (eV) |
| --- | --- | --- |
| CC(=O)[N-]C1CCC(c2ccccc2)C1 | N | 15.328 |
| [CH2-]C(=O)NC1CCC(c2ccccc2)C1 | C | 16.116 |